**Enthalpies of isomers of C4HClN2S (calculated, gas phase, 298.15 K, machine-learned potential, ±0.4 kcal/mol)**

isomer,relative enthalpy (kcal/mol)
N#Cc1nc(Cl)cs1,1.5
N#Cc1csc(Cl)n1,0.0